**Bond strengths (computed, isolated molecules, 298.15 K, machine-learned potential, ±2 kJ/mol)**

FC(F)(F)CC(=S)c1ccc(C(F)(F)F)cc1:

{"bond": "C-F", "radicals_formed": "[F] (fluorine atom) + F[C](F)CC(=S)c1ccc(C(F)(F)F)cc1", "bond_dissociation_enthalpy_kj_per_mol": 527.3}
{"bond": "C-C", "radicals_formed": "F[C](F)F + [CH2]C(=S)c1ccc(C(F)(F)F)cc1", "bond_dissociation_enthalpy_kj_per_mol": 331.4}
{"bond": "C-C", "radicals_formed": "[CH2]C(F)(F)F + FC(F)(F)c1ccc([C]=S)cc1", "bond_dissociation_enthalpy_kj_per_mol": 342.7}
{"bond": "C-C", "radicals_formed": "FC(F)(F)C[C]=S + FC(F)(F)c1cc[c]cc1", "bond_dissociation_enthalpy_kj_per_mol": 408.2}
{"bond": "C-C", "radicals_formed": "FC(F)(F)CC(=S)c1cc[c]cc1 + F[C](F)F", "bond_dissociation_enthalpy_kj_per_mol": 459.1}
{"bond": "C-F", "radicals_formed": "F[C](F)c1ccc(C(=S)CC(F)(F)F)cc1 + [F] (fluorine atom)", "bond_dissociation_enthalpy_kj_per_mol": 478.8}
{"bond": "C-H", "radicals_formed": "FC(F)(F)[CH]C(=S)c1ccc(C(F)(F)F)cc1 + [H] (hydrogen atom)", "bond_dissociation_enthalpy_kj_per_mol": 363.7}
{"bond": "C-H", "radicals_formed": "FC(F)(F)CC(=S)c1[c]cc(C(F)(F)F)cc1 + [H] (hydrogen atom)", "bond_dissociation_enthalpy_kj_per_mol": 466.9}
{"bond": "C-H", "radicals_formed": "FC(F)(F)CC(=S)c1c[c]c(C(F)(F)F)cc1 + [H] (hydrogen atom)", "bond_dissociation_enthalpy_kj_per_mol": 478.3}

FC(F)(F)CC=S:

{"bond": "C-F", "radicals_formed": "[F] (fluorine atom) + F[C](F)CC=S", "bond_dissociation_enthalpy_kj_per_mol": 530.7}
{"bond": "C-C", "radicals_formed": "F[C](F)F + [CH2]C=S", "bond_dissociation_enthalpy_kj_per_mol": 329.3}
{"bond": "C-C", "radicals_formed": "[CH2]C(F)(F)F + [CH]=S", "bond_dissociation_enthalpy_kj_per_mol": 356.8}
{"bond": "C-H", "radicals_formed": "FC(F)(F)[CH]C=S + [H] (hydrogen atom)", "bond_dissociation_enthalpy_kj_per_mol": 348.9}
{"bond": "C-H", "radicals_formed": "FC(F)(F)C[C]=S + [H] (hydrogen atom)", "bond_dissociation_enthalpy_kj_per_mol": 385.0}

FC(F)(F)c1ccc(CC=S)cc1:

{"bond": "C-F", "radicals_formed": "[F] (fluorine atom) + F[C](F)c1ccc(CC=S)cc1", "bond_dissociation_enthalpy_kj_per_mol": 497.6}
{"bond": "C-C", "radicals_formed": "F[C](F)F + S=CCc1cc[c]cc1", "bond_dissociation_enthalpy_kj_per_mol": 462.4}
{"bond": "C-C", "radicals_formed": "FC(F)(F)c1cc[c]cc1 + [CH2]C=S", "bond_dissociation_enthalpy_kj_per_mol": 347.6}
{"bond": "C-C", "radicals_formed": "[CH2]c1ccc(C(F)(F)F)cc1 + [CH]=S", "bond_dissociation_enthalpy_kj_per_mol": 302.4}
{"bond": "C-H", "radicals_formed": "FC(F)(F)c1[c]cc(CC=S)cc1 + [H] (hydrogen atom)", "bond_dissociation_enthalpy_kj_per_mol": 477.7}
{"bond": "C-H", "radicals_formed": "FC(F)(F)c1c[c]c(CC=S)cc1 + [H] (hydrogen atom)", "bond_dissociation_enthalpy_kj_per_mol": 474.0}
{"bond": "C-H", "radicals_formed": "FC(F)(F)c1ccc([CH]C=S)cc1 + [H] (hydrogen atom)", "bond_dissociation_enthalpy_kj_per_mol": 310.4}
{"bond": "C-H", "radicals_formed": "FC(F)(F)c1ccc(C[C]=S)cc1 + [H] (hydrogen atom)", "bond_dissociation_enthalpy_kj_per_mol": 387.0}